Conformers, computed (gas phase, atoms numbered as in the SMILES, hydrogens last, from a machine-learned potential, ±0.004 eV)

**C#CN1CCC[C@@H]1C#CCO[C@@]1(OC)NC[C@H](C)C[C@@H]1N**

| conformer | shape | relative energy (eV) |
| --- | --- | --- |
| 1 | C9-C10-O11-C12 108°; C10-O11-C12-O13 48°; O11-C12-O13-C14 62°; C19-C20-N21-H45 159°; O11 on C12 equatorial; O13 on C12 axial; C18 on C17 equatorial; N21 on C20 equatorial | 0.000 |
| 2 | C9-C10-O11-C12 -73°; C10-O11-C12-O13 64°; O11-C12-O13-C14 61°; C19-C20-N21-H45 -73°; O11 on C12 equatorial; O13 on C12 axial; C18 on C17 equatorial; N21 on C20 equatorial | 0.110 |
| 3 | C9-C10-O11-C12 -102°; C10-O11-C12-O13 -62°; O11-C12-O13-C14 -54°; C19-C20-N21-H45 60°; O11 on C12 equatorial; O13 on C12 axial; C18 on C17 equatorial; N21 on C20 equatorial | 0.116 |
| 4 | C9-C10-O11-C12 95°; C10-O11-C12-O13 -61°; O11-C12-O13-C14 -60°; C19-C20-N21-H45 -49° | 0.159 |
| 5 | C9-C10-O11-C12 -96°; C10-O11-C12-O13 -67°; O11-C12-O13-C14 -53°; C19-C20-N21-H45 -176° | 0.167 |

**C#CN1CCC[C@@H]1C#CCO[C@@]1(OC)NC[C@H](C)C[C@H]1N**

| conformer | shape | relative energy (eV) |
| --- | --- | --- |
| 1 | C9-C10-O11-C12 -104°; C10-O11-C12-O13 51°; O11-C12-O13-C14 67°; C19-C20-N21-H45 -172°; O11 on C12 equatorial; O13 on C12 axial; C18 on C17 equatorial; N21 on C20 axial | 0.000 |
| 2 | C9-C10-O11-C12 103°; C10-O11-C12-O13 -57°; O11-C12-O13-C14 -65°; C19-C20-N21-H45 -58°; O11 on C12 equatorial; O13 on C12 axial; C18 on C17 equatorial; N21 on C20 axial | 0.000 |
| 3 | C9-C10-O11-C12 139°; C10-O11-C12-O13 -57°; O11-C12-O13-C14 -59°; C19-C20-N21-H45 -173°; O11 on C12 equatorial; O13 on C12 axial; C18 on C17 equatorial; N21 on C20 axial | 0.047 |
| 4 | C9-C10-O11-C12 168°; C10-O11-C12-O13 -59°; O11-C12-O13-C14 -59°; C19-C20-N21-H45 -59°; O11 on C12 equatorial; O13 on C12 axial; C18 on C17 equatorial; N21 on C20 axial | 0.050 |
| 5 | C9-C10-O11-C12 177°; C10-O11-C12-O13 52°; O11-C12-O13-C14 63°; C19-C20-N21-H45 -64°; O11 on C12 equatorial; O13 on C12 axial; C18 on C17 equatorial; N21 on C20 axial | 0.071 |